## Bonds broken and formed (calculated, gas phase, 298.15 K, bond dissociation enthalpies in kcal/mol, from a machine-learned potential, ±0.4 kcal/mol)

CCN=CCBr + hydrogen bromide (Br) → CCN=CBr + bromomethane (CBr); broken C-C in CCN=CCBr 89.1, Br-H in hydrogen bromide (Br) 87.2; formed C-Br in CCN=CBr 72.4, C-H in bromomethane (CBr) 100.6; ΔH 176.3 - 173.0 = 3.3 kcal/mol

C#CCC=N + chlorine (ClCl) → chloroacetylene (C#CCl) + N=CCCl; broken C-C in C#CCC=N 114.3, Cl-Cl in chlorine (ClCl) 57.8; formed C-Cl in chloroacetylene (C#CCl) 109.6, C-Cl in N=CCCl 72.8; ΔH 172.1 - 182.4 = -10.3 kcal/mol